Enthalpies of homolysis, computed (gas phase, 298.15 K, from a machine-learned potential, ±2 kJ/mol):

**CN(C)c1ccno1**

{"bond": "C-N", "radicals_formed": "methyl radical ([CH3]) + C[N]c1ccno1", "enthalpy_of_homolysis_kj_per_mol": 286.7}
{"bond": "C-N", "radicals_formed": "C[N]C + [c]1ccno1", "enthalpy_of_homolysis_kj_per_mol": 441.7}
{"bond": "C-H", "radicals_formed": "[CH2]N(C)c1ccno1 + hydrogen atom ([H])", "enthalpy_of_homolysis_kj_per_mol": 387.0}
{"bond": "C-H", "radicals_formed": "CN(C)c1[c]cno1 + hydrogen atom ([H])", "enthalpy_of_homolysis_kj_per_mol": 508.1}
{"bond": "C-H", "radicals_formed": "CN(C)c1c[c]no1 + hydrogen atom ([H])", "enthalpy_of_homolysis_kj_per_mol": 484.0}

**CN(C)c1ccon1**

{"bond": "C-N", "radicals_formed": "methyl radical ([CH3]) + C[N]c1ccon1", "enthalpy_of_homolysis_kj_per_mol": 313.9}
{"bond": "C-N", "radicals_formed": "C[N]C + [c]1ccon1", "enthalpy_of_homolysis_kj_per_mol": 429.0}
{"bond": "C-H", "radicals_formed": "[CH2]N(C)c1ccon1 + hydrogen atom ([H])", "enthalpy_of_homolysis_kj_per_mol": 384.9}
{"bond": "C-H", "radicals_formed": "CN(C)c1[c]con1 + hydrogen atom ([H])", "enthalpy_of_homolysis_kj_per_mol": 503.9}
{"bond": "C-H", "radicals_formed": "CN(C)c1c[c]on1 + hydrogen atom ([H])", "enthalpy_of_homolysis_kj_per_mol": 492.5}

**COC(=O)c1ccno1**

{"bond": "C-O", "radicals_formed": "methyl radical ([CH3]) + [O]C(=O)c1ccno1", "enthalpy_of_homolysis_kj_per_mol": 377.9}
{"bond": "C-O", "radicals_formed": "methoxy radical (C[O]) + O=[C]c1ccno1", "enthalpy_of_homolysis_kj_per_mol": 423.9}
{"bond": "C-C", "radicals_formed": "CO[C]=O + [c]1ccno1", "enthalpy_of_homolysis_kj_per_mol": 460.8}
{"bond": "C-H", "radicals_formed": "[CH2]OC(=O)c1ccno1 + hydrogen atom ([H])", "enthalpy_of_homolysis_kj_per_mol": 417.1}
{"bond": "C-H", "radicals_formed": "COC(=O)c1[c]cno1 + hydrogen atom ([H])", "enthalpy_of_homolysis_kj_per_mol": 512.7}
{"bond": "C-H", "radicals_formed": "COC(=O)c1c[c]no1 + hydrogen atom ([H])", "enthalpy_of_homolysis_kj_per_mol": 492.0}

**COc1cc(CO)on1**

{"bond": "C-O", "radicals_formed": "methyl radical ([CH3]) + [O]c1cc(CO)on1", "enthalpy_of_homolysis_kj_per_mol": 294.6}
{"bond": "C-O", "radicals_formed": "methoxy radical (C[O]) + OCc1c[c]no1", "enthalpy_of_homolysis_kj_per_mol": 449.4}
{"bond": "C-C", "radicals_formed": "COc1c[c]on1 + [CH2]O", "enthalpy_of_homolysis_kj_per_mol": 441.2}
{"bond": "C-O", "radicals_formed": "[CH2]c1cc(OC)no1 + hydroxyl radical ([OH])", "enthalpy_of_homolysis_kj_per_mol": 332.2}
{"bond": "C-H", "radicals_formed": "[CH2]Oc1cc(CO)on1 + hydrogen atom ([H])", "enthalpy_of_homolysis_kj_per_mol": 416.1}
{"bond": "C-H", "radicals_formed": "COc1[c]c(CO)on1 + hydrogen atom ([H])", "enthalpy_of_homolysis_kj_per_mol": 510.8}
{"bond": "C-H", "radicals_formed": "COc1cc([CH]O)on1 + hydrogen atom ([H])", "enthalpy_of_homolysis_kj_per_mol": 349.8}
{"bond": "O-H", "radicals_formed": "COc1cc(C[O])on1 + hydrogen atom ([H])", "enthalpy_of_homolysis_kj_per_mol": 440.1}